# Geometry (computed, isolated molecules, Å, at the energy minimum)

## CC/C=C/C(=O)OO, C5H8O3

Rotational constants (GHz): 6.145, 0.878, 0.775

16
CC/C=C/C(=O)OO
C -1.7359 1.5860 0.6757
H -0.8855 2.2656 0.7187
H -0.4214 -0.7404 -1.6221
H 0.5315 0.3187 1.0856
H -1.7549 1.3704 -1.4693
O 1.8011 -1.8399 -1.0842
C 1.6276 -1.1399 -0.1132
H 3.3411 -2.3344 -0.2354
H -2.5795 0.0932 -0.6310
O 2.5118 -1.1052 0.9070
C 0.5035 -0.2366 0.1601
C -1.6956 0.7350 -0.5818
H -1.7191 0.9674 1.5722
C -0.4918 -0.1364 -0.7242
O 3.6113 -1.9877 0.6416
H -2.6442 2.1843 0.7004

## Fc1ccc(/C=C/C=C/C=C/c2cccs2)cc1, C16H13FS

Rotational constants (GHz): 2.362, 0.076, 0.073

31
Fc1ccc(/C=C/C=C/C=C/c2cccs2)cc1
C 2.8551 -3.0737 1.0833
H 3.0281 -2.0518 1.3890
C -1.3729 3.3411 -0.1440
C -1.3645 2.0193 -0.4132
C -2.3863 4.2850 -0.5574
H -1.6230 6.1250 0.2668
C -0.3110 -0.1970 -0.2424
C -3.5373 6.2958 -0.8345
H 0.4810 1.5549 0.6157
C 0.7233 -1.0951 0.2022
H 2.3122 -6.7527 0.0277
C -0.3268 1.1266 0.0302
C -2.4034 5.6346 -0.2958
H 0.6699 -5.0046 -0.6295
C 1.5401 -4.7345 -0.0459
C 0.7227 -2.4128 -0.0805
H -0.1002 -2.8020 -0.6720
F 4.4422 -6.2954 1.4165
C 3.7738 -4.0439 1.4517
H -5.2941 5.6660 -1.9997
C 1.7201 -3.3987 0.3281
C 2.4497 -5.7210 0.3145
C -4.3678 5.4401 -1.4997
H 1.5235 -0.6608 0.7914
S -3.7778 3.8316 -1.4740
H -3.7293 7.3524 -0.7332
H 4.6506 -3.8012 2.0332
H -2.1736 1.5849 -0.9929
H -1.1193 -0.6222 -0.8293
H -0.5582 3.7639 0.4343
C 3.5531 -5.3541 1.0595